Reaction enthalpies from bond strengths (computed, gas phase, 298.15 K, bond dissociation enthalpies in kJ/mol, from a machine-learned potential, ±2 kJ/mol)

C=NOC(=O)CB(O)O + chloromethane (CCl) -> CC=NOC(=O)CB(O)O + hydrogen chloride (Cl): ΔH -51.2 kJ/mol
  broken: C-H in C=NOC(=O)CB(O)O 448.3, C-Cl in chloromethane (CCl) 349.7
  formed: C-C in CC=NOC(=O)CB(O)O 418.1, H-Cl in hydrogen chloride (Cl) 431.1